# Computed tautomeric equilibria (gas phase, 298.15 K, from a machine-learned potential, ±0.5 kcal/mol)

| tautomer A | tautomer B | ΔH (A to B) (kcal/mol) | ΔG (A to B) (kcal/mol) |
| --- | --- | --- | --- |
| CC(=O)OCOCS(C)(=O)=O | C=C(O)OCOCS(C)(=O)=O | 25.7 | 26.7 |
| CC(=O)c1ccnc(C(C)=O)c1 | C=C(O)c1ccnc(C(=C)O)c1 | 19.3 | 20.4 |
| CC(=O)c1ccnc(C(C)=O)c1 | C=C(O)c1cc(C(C)=O)ccn1 | 8.6 | 9.3 |
| CC(=O)c1ccnc(C(C)=O)c1 | C=C(O)c1ccnc(C(C)=O)c1 | 10.9 | 11.3 |
| C=CN1CC(C(C)=O)CC1=O | C=CN1CC(=C(C)O)C=C1O | 31.9 | 31.2 |
| C=CN1CC(C(C)=O)CC1=O | C=CN1CC(C(=C)O)C=C1O | 37.0 | 37.3 |
| C=CN1CC(C(C)=O)CC1=O | C=CN1CC(C(C)=O)C=C1O | 26.2 | 26.1 |
| C=CN1CC(C(C)=O)CC1=O | C=CN1CC(C(=C)O)CC1=O | 10.5 | 11.2 |
| C=Cc1nc(CC)cc(CO)n1 | C=CC1=NC(=CC)C=C(CO)N1 | 19.3 | 19.0 |
| C=Cc1nc(CC)cc(CO)n1 | C=CC1=NC(CO)=CC(=CC)N1 | 18.1 | 17.6 |